## Proton affinities, computed (isolated molecules, 298.15 K, ±0.02 eV)

### COC(=O)CCc1cccc(S)c1

ion formed: atom, proton affinity (eV)
COC(=[OH+])CCc1cccc(S)c1: O, 8.947
COC(=O)CCc1cccc([SH2+])c1: S, 8.432
C[OH+]C(=O)CCc1cccc(S)c1: O, 8.238

### CC(=O)C(C=O)NC(=O)c1ccccc1

CC(=O)C(C=O)NC(=[OH+])c1ccccc1: O, 9.312

### CC(=O)OCOC(=O)C(O)[N+](=O)[O-]

CC(=[OH+])OCOC(=O)C(O)[N+](=O)[O-]: O, 8.327

### C#CC1CCC(C#N)N1

C#CC1CCC(C#N)[NH2+]1: N, 9.131
C#CC1CCC(C#[NH+])N1: N, 8.415